**Reaction enthalpies from bond strengths (calculated, isolated molecules, 298.15 K, bond dissociation enthalpies in kJ/mol, machine-learned potential, ±3 kJ/mol)**

C#Cc1c(NC=O)c(F)cc(F)c1C(=NOB(O)O)C(F)(F)F + ammonia, N → C#Cc1c(N)c(F)cc(F)c1C(=NOB(O)O)C(F)(F)F + formamide, NC=O
Broken: C-N in C#Cc1c(NC=O)c(F)cc(F)c1C(=NOB(O)O)C(F)(F)F 470.2, N-H in ammonia, N 448.6
Formed: C-N in C#Cc1c(N)c(F)cc(F)c1C(=NOB(O)O)C(F)(F)F 458.2, N-H in formamide, NC=O 474.4
ΔH = 918.8 - 932.6 = -13.8 kJ/mol